## Electron affinities of radicals (calculated, isolated molecules, 298.15 K, machine-learned potential, ±2 kJ/mol)

radical: anion, electron affinity (kJ/mol)
COC(=O)[CH]NCC(C)(C)C: COC(=O)[CH-]NCC(C)(C)C, 95
[NH]CC#CCF: [NH-]CC#CCF, 113
COC(=O)C[N]CC(C)(C)C: COC(=O)C[N-]CC(C)(C)C, 122
O=C1[CH]CC(C2CC2)N1: O=C1[CH-]CC(C2CC2)N1, 140
COOCC(=O)N[CH]C(N)=O: COOCC(=O)N[CH-]C(N)=O, 157
CN(CCCc1cc(CC[O])cc(N)c1O)c1cccs1: CN(CCCc1cc(CC[O-])cc(N)c1O)c1cccs1, 198
C=Cc1ccc(CCCc2n[nH]cc2C=N[O])cn1: C=Cc1ccc(CCCc2n[nH]cc2C=N[O-])cn1, 200
CN(CCCc1cc(CCO)cc([NH])c1O)c1cccs1: CN(CCCc1cc(CCO)cc([NH-])c1O)c1cccs1, 203
CN(CCCc1cc(CCO)cc(N)c1[O])c1cccs1: CN(CCCc1cc(CCO)cc(N)c1[O-])c1cccs1, 208
[CH2]S(=O)(=O)c1ccc2ncccc2c1: [CH2-]S(=O)(=O)c1ccc2ncccc2c1, 247
O=C1CCC(C2CC2)[N]1: O=C1CCC(C2CC2)[N-]1, 263
CN(C)N1CCOC(C([NH])=O)C1: CN(C)N1CCOC(C([NH-])=O)C1, 289
C=Cc1ccc(CCCC2=N[N]C=C2C=NO)cn1: C=Cc1ccc(CCCc2n[n-]cc2C=NO)cn1, 317
COOCC(=O)NCC([NH])=O: COOCC(=O)NCC([NH-])=O, 341
COOCC(=O)[N]CC(N)=O: COOCC(=O)[N-]CC(N)=O, 341